Distorted molecules, calculated positions (Å) and forces (eV/Å, ±0.009). Atoms in the order of the SMILES, hydrogens last

**C=C/C=C\C=N\C=C**

Energy above the relaxed shape: 0.364 eV

| atom | x (Å) | y (Å) | z (Å) | Fx (eV/Å) | Fy (eV/Å) | Fz (eV/Å) |
| --- | --- | --- | --- | --- | --- | --- |
| C1 | 1.170 | 0.456 | -3.562 | -0.001 | -0.002 | 0.025 |
| C2 | 0.724 | 0.319 | -2.306 | -0.023 | 0.009 | -0.028 |
| C3 | 1.407 | -0.501 | -1.325 | -0.019 | 0.005 | 0.034 |
| C4 | 1.038 | -0.702 | -0.041 | -0.010 | 0.010 | 0.016 |
| C5 | -0.126 | -0.126 | 0.596 | -0.171 | 0.035 | 0.247 |
| N6 | -0.381 | -0.382 | 1.830 | 1.694 | -1.128 | -0.123 |
| C7 | -1.463 | 0.148 | 2.433 | -2.437 | 3.446 | -4.999 |
| C8 | -1.871 | 0.002 | 3.641 | -0.135 | -1.071 | 3.273 |
| H9 | 2.070 | -0.047 | -3.889 | 0.008 | -0.005 | -0.008 |
| H10 | 0.650 | 1.070 | -4.281 | -0.004 | 0.003 | -0.004 |
| H11 | -0.181 | 0.836 | -2.012 | 0.012 | -0.004 | 0.002 |
| H12 | 2.306 | -0.996 | -1.675 | 0.002 | -0.002 | 0.000 |
| H13 | 1.638 | -1.339 | 0.594 | -0.001 | -0.001 | -0.003 |
| H14 | -0.781 | 0.527 | 0.014 | -0.070 | 0.031 | 0.044 |
| H15 | -2.122 | 0.851 | 1.721 | 1.208 | -1.314 | 1.358 |
| H16 | -2.755 | 0.458 | 4.057 | 0.055 | 0.043 | -0.212 |
| H17 | -1.264 | -0.635 | 4.268 | -0.110 | -0.057 | 0.377 |

**CC(=O)O[C@H](C#N)CC1CCC1**

Energy above the relaxed shape: 1.996 eV

| atom | x (Å) | y (Å) | z (Å) | Fx (eV/Å) | Fy (eV/Å) | Fz (eV/Å) |
| --- | --- | --- | --- | --- | --- | --- |
| C1 | -2.415 | 0.993 | -3.293 | 3.143 | 2.995 | -1.667 |
| C2 | -1.907 | 0.753 | -1.930 | 0.942 | 1.773 | -3.085 |
| O3 | -2.508 | 0.135 | -1.150 | -1.096 | -1.769 | 3.150 |
| O4 | -0.696 | 1.356 | -1.770 | -0.824 | 0.093 | 1.133 |
| C5 | -0.209 | 1.201 | -0.428 | 1.356 | 0.074 | 0.048 |
| C6 | 0.652 | 2.435 | -0.129 | -7.272 | -9.367 | -3.068 |
| N7 | 1.351 | 3.207 | 0.175 | 6.546 | 7.568 | 2.810 |
| C8 | 0.562 | -0.140 | -0.418 | 5.859 | 3.423 | 1.602 |
| C9 | 1.255 | -0.380 | 1.048 | -4.542 | 0.758 | -2.374 |
| C10 | 0.160 | -0.670 | 2.143 | 1.419 | -1.730 | -0.746 |
| C11 | 1.180 | -1.759 | 2.694 | 1.271 | 2.599 | -0.436 |
| C12 | 1.869 | -1.679 | 1.253 | -2.489 | -4.764 | 0.372 |
| H13 | -3.322 | 0.585 | -3.462 | -2.794 | -1.491 | -0.248 |
| H14 | -2.498 | 2.113 | -3.505 | 0.202 | -1.384 | 0.434 |
| H15 | -1.690 | 0.629 | -4.057 | -0.438 | 0.168 | 0.580 |
| H16 | -0.991 | 1.141 | 0.349 | -0.023 | 0.243 | -0.686 |
| H17 | -0.043 | -0.934 | -0.659 | -1.404 | -1.717 | -0.584 |
| H18 | 1.523 | -0.032 | -1.148 | -2.533 | -0.384 | 1.228 |
| H19 | 1.835 | 0.434 | 1.371 | 0.993 | 1.097 | 0.036 |
| H20 | -0.155 | 0.112 | 2.779 | -0.271 | 0.811 | 0.727 |
| H21 | -0.702 | -1.168 | 1.689 | 0.073 | 0.115 | 0.071 |
| H22 | 1.896 | -1.265 | 3.421 | -0.942 | -0.633 | -0.613 |
| H23 | 0.790 | -2.653 | 3.105 | -0.214 | -0.935 | 0.165 |
| H24 | 1.402 | -2.616 | 0.604 | 1.007 | 2.598 | 1.235 |
| H25 | 2.898 | -1.779 | 1.212 | 2.028 | -0.144 | -0.086 |